Bond dissociation enthalpies, computed (isolated molecules, 298.15 K, from a machine-learned potential, ±2 kJ/mol)

**FC(F)c1nnc[nH]1**

bond  radicals formed                          bond dissociation enthalpy (kJ/mol)
C-H   FC(F)c1nn[c][nH]1 + [H] (hydrogen atom)  499.1
C-C   F[CH]F + [c]1nnc[nH]1                    466.6
C-F   [F] (fluorine atom) + F[CH]c1nnc[nH]1    456.2
N-H   FC(F)C1=NN=C[N]1 + [H] (hydrogen atom)   448.1
C-H   F[C](F)c1nnc[nH]1 + [H] (hydrogen atom)  413.3

**FC(F)(F)c1cnoc1**

bond  radicals formed                          bond dissociation enthalpy (kJ/mol)
C-F   [F] (fluorine atom) + F[C](F)c1cnoc1     504.1
C-H   FC(F)(F)c1[c]onc1 + [H] (hydrogen atom)  501.5
C-H   FC(F)(F)c1[c]noc1 + [H] (hydrogen atom)  497.1
C-C   F[C](F)F + [c]1cnoc1                     484.8

**CC(CC(N)=O)C(F)(F)F**

bond  radicals formed                                bond dissociation enthalpy (kJ/mol)
C-F   CC(CC(N)=O)[C](F)F + [F] (fluorine atom)       535.6
N-H   CC(CC([NH])=O)C(F)(F)F + [H] (hydrogen atom)   471.7
C-H   [CH2]C(CC(N)=O)C(F)(F)F + [H] (hydrogen atom)  431.0
C-C   C[CH]CC(N)=O + F[C](F)F                        420.4
C-N   CC(C[C]=O)C(F)(F)F + [NH2] (amino radical)     417.6
C-H   C[C](CC(N)=O)C(F)(F)F + [H] (hydrogen atom)    416.9
C-H   CC([CH]C(N)=O)C(F)(F)F + [H] (hydrogen atom)   400.9
C-C   [CH3] (methyl radical) + NC(=O)C[CH]C(F)(F)F   387.1
C-C   [CH2]C(C)C(F)(F)F + N[C]=O                     370.6
C-C   C[CH]C(F)(F)F + [CH2]C(N)=O                    366.7

**COc1ccc(C2CCC=CC2S(C)(=O)=O)cc1**

bond  radicals formed                                            bond dissociation enthalpy (kJ/mol)
C-H   COc1[c]cc(C2CCC=CC2S(C)(=O)=O)cc1 + [H] (hydrogen atom)    471.2
C-H   COc1c[c]c(C2CCC=CC2S(C)(=O)=O)cc1 + [H] (hydrogen atom)    468.2
C-H   COc1ccc(C2CCC=[C]C2S(C)(=O)=O)cc1 + [H] (hydrogen atom)    465.7
C-H   COc1ccc(C2CC[C]=CC2S(C)(=O)=O)cc1 + [H] (hydrogen atom)    459.5
C-H   [CH2]S(=O)(=O)C1C=CCCC1c1ccc(OC)cc1 + [H] (hydrogen atom)  435.6
C-O   C[O] (methoxy radical) + CS(=O)(=O)C1C=CCCC1c1cc[c]cc1     427.7
C-C   COc1cc[c]cc1 + CS(=O)(=O)C1[CH]CCC=C1                      424.9
C-H   COc1ccc(C2[CH]CC=CC2S(C)(=O)=O)cc1 + [H] (hydrogen atom)   415.9
C-H   [CH2]Oc1ccc(C2CCC=CC2S(C)(=O)=O)cc1 + [H] (hydrogen atom)  409.1
C-H   COc1ccc([C]2CCC=CC2S(C)(=O)=O)cc1 + [H] (hydrogen atom)    364.1
C-H   COc1ccc(C2CCC=C[C]2S(C)(=O)=O)cc1 + [H] (hydrogen atom)    352.6
C-H   COc1ccc(C2C[CH]C=CC2S(C)(=O)=O)cc1 + [H] (hydrogen atom)   352.1
C-S   COc1ccc(C2CCC=CC2[S](=O)=O)cc1 + [CH3] (methyl radical)    296.5
C-O   [CH3] (methyl radical) + CS(=O)(=O)C1C=CCCC1c1ccc([O])cc1  272.8
C-S   COc1ccc(C2[CH]C=CCC2)cc1 + C[S](=O)=O                      239.8

**C=CC=C(C(=O)CC)c1ccco1**

bond  radicals formed                                     bond dissociation enthalpy (kJ/mol)
C-C   C=CC=[C]C(=O)CC + [c]1ccco1                         517.7
C-H   C=CC=C(C(=O)CC)c1c[c]co1 + [H] (hydrogen atom)      501.7
C-H   C=CC=C(C(=O)CC)c1cc[c]o1 + [H] (hydrogen atom)      501.2
C-H   C=CC=C(C(=O)CC)c1[c]cco1 + [H] (hydrogen atom)      500.2
C-C   [CH]=C (vinyl radical) + [CH]=C(C(=O)CC)c1ccco1     482.9
C-H   [CH]=CC=C(C(=O)CC)c1ccco1 + [H] (hydrogen atom)     469.8
C-H   [CH2]CC(=O)C(=CC=C)c1ccco1 + [H] (hydrogen atom)    424.8
C-H   C=C[C]=C(C(=O)CC)c1ccco1 + [H] (hydrogen atom)      420.6
C-H   C=[C]C=C(C(=O)CC)c1ccco1 + [H] (hydrogen atom)      390.4
C-H   C=CC=C(C(=O)[CH]C)c1ccco1 + [H] (hydrogen atom)     379.1
C-C   C=CC=[C]c1ccco1 + CC[C]=O                           366.4
C-C   [CH2]C(=O)C(=CC=C)c1ccco1 + [CH3] (methyl radical)  351.6
C-C   C=CC=C([C]=O)c1ccco1 + [CH2]C (ethyl radical)       338.9

**N#CC1C=CC=C1**

bond  radicals formed                       bond dissociation enthalpy (kJ/mol)
C-H   N#CC1[C]=CC=C1 + [H] (hydrogen atom)  493.1
C-H   N#CC1C=[C]C=C1 + [H] (hydrogen atom)  486.4
C-C   [C]#N + [CH]1C=CC=C1                  417.4
C-H   N#C[C]1C=CC=C1 + [H] (hydrogen atom)  321.0

**ON=C(Cl)COc1ccccc1**

bond  radicals formed                                bond dissociation enthalpy (kJ/mol)
C-H   ON=C(Cl)COc1cc[c]cc1 + [H] (hydrogen atom)     475.6
C-H   ON=C(Cl)COc1[c]cccc1 + [H] (hydrogen atom)     471.5
C-H   ON=C(Cl)COc1c[c]ccc1 + [H] (hydrogen atom)     471.4
C-O   [O]CC(Cl)=NO + [c]1ccccc1 (phenyl radical)     426.4
C-C   ON=[C]Cl + [CH2]Oc1ccccc1                      402.1
C-Cl  ON=[C]COc1ccccc1 + [Cl] (chlorine atom)        381.2
O-H   [O]N=C(Cl)COc1ccccc1 + [H] (hydrogen atom)     364.8
C-H   ON=C(Cl)[CH]Oc1ccccc1 + [H] (hydrogen atom)    361.0
N-O   [OH] (hydroxyl radical) + [N]=C(Cl)COc1ccccc1  266.3
C-O   [CH2]C(Cl)=NO + [O]c1ccccc1 (phenoxy radical)  220.6

**NC(=O)c1cncc(F)c1**

bond  radicals formed                             bond dissociation enthalpy (kJ/mol)
C-F   NC(=O)c1c[c]cnc1 + [F] (fluorine atom)      524.3
C-H   NC(=O)c1[c]c(F)cnc1 + [H] (hydrogen atom)   476.4
N-H   [NH]C(=O)c1cncc(F)c1 + [H] (hydrogen atom)  465.9
C-H   NC(=O)c1cn[c]c(F)c1 + [H] (hydrogen atom)   454.5
C-H   NC(=O)c1[c]ncc(F)c1 + [H] (hydrogen atom)   443.3
C-C   N[C]=O + Fc1c[c]cnc1                        419.0
C-N   [NH2] (amino radical) + O=[C]c1cncc(F)c1    415.4